Conformers of N#C[C@@H]1CC[C@@H]2C[C@@H](C(F)(F)F)CC[C@@H]2N1, computed (isolated molecules, atoms numbered as in the SMILES, hydrogens last, machine-learned potential, ±0.4 kJ/mol)

conformer	shape	relative energy (kJ/mol)
1	C7-C8-C9-F10 61°; C2 on C3 axial; C7 on C6 equatorial; C14 on C15 axial; C5 on C6 axial; C9 on C8 equatorial; N16 on C15 equatorial	0.0
2	C7-C8-C9-F10 178°	16.7
3	C7-C8-C9-F10 -58°	28.3
4	C7-C8-C9-F10 -63°	29.9
5	C7-C8-C9-F10 66°	32.4